## Enthalpies of homolysis (calculated, gas phase, 298.15 K, some bonds left out, from a machine-learned potential, ±2 kJ/mol)

### CC(=O)Oc1cccc(C=CCN)c1

bond: radicals formed; enthalpy of homolysis (kJ/mol)
- C-N: [CH2]C=Cc1cccc(OC(C)=O)c1 + amino radical, [NH2]; 279
- C-H: CC(=O)Oc1cccc(C=C[CH]N)c1 + hydrogen atom, [H]; 306
- C-O: acetyl radical, C[C]=O + NCC=Cc1cccc([O])c1; 319
- C-C: methyl radical, [CH3] + NCC=Cc1cccc(O[C]=O)c1; 389
- C-C: [CH]=Cc1cccc(OC(C)=O)c1 + [CH2]N; 393
- C-H: [CH2]C(=O)Oc1cccc(C=CCN)c1 + hydrogen atom, [H]; 412
- C-O: CC([O])=O + NCC=Cc1c[c]ccc1; 418
- N-H: CC(=O)Oc1cccc(C=CC[NH])c1 + hydrogen atom, [H]; 419
- C-H: CC(=O)Oc1cccc([C]=CCN)c1 + hydrogen atom, [H]; 432
- C-H: CC(=O)Oc1cccc(C=[C]CN)c1 + hydrogen atom, [H]; 454
- C-H: CC(=O)Oc1[c]c(C=CCN)ccc1 + hydrogen atom, [H]; 471
- C-H: CC(=O)Oc1c[c]cc(C=CCN)c1 + hydrogen atom, [H]; 473
- C-H: CC(=O)Oc1cc[c]c(C=CCN)c1 + hydrogen atom, [H]; 475
- C-H: CC(=O)Oc1[c]ccc(C=CCN)c1 + hydrogen atom, [H]; 477
- C-C: CC(=O)Oc1c[c]ccc1 + [CH]=CCN; 490

### c1nncc2c1nnc1nnncc12

- C-H: [c]1nncc2nnc3nnncc3c12 + hydrogen atom, [H]; 449
- C-H: [c]1nncc2c1nnc1nnncc12 + hydrogen atom, [H]; 462

### CC(C)(C)CC=CC(=O)CC(F)(F)F

- C-C: tert-butyl radical, C[C](C)C + [CH2]C=CC(=O)CC(F)(F)F; 292
- C-C: CC(C)(C)CC=C[C]=O + [CH2]C(F)(F)F; 348
- C-H: CC(C)(C)[CH]C=CC(=O)CC(F)(F)F + hydrogen atom, [H]; 361
- C-C: methyl radical, [CH3] + C[C](C)CC=CC(=O)CC(F)(F)F; 367
- C-C: [CH2]C(=O)C=CCC(C)(C)C + F[C](F)F; 386
- C-C: [CH]=CCC(C)(C)C + O=[C]CC(F)(F)F; 411
- C-H: CC(C)(C)CC=CC(=O)[CH]C(F)(F)F + hydrogen atom, [H]; 412
- C-H: [CH2]C(C)(C)CC=CC(=O)CC(F)(F)F + hydrogen atom, [H]; 427
- C-C: [CH2]C(C)(C)C + [CH]=CC(=O)CC(F)(F)F; 431
- C-H: CC(C)(C)C[C]=CC(=O)CC(F)(F)F + hydrogen atom, [H]; 445
- C-H: CC(C)(C)CC=[C]C(=O)CC(F)(F)F + hydrogen atom, [H]; 456
- C-F: CC(C)(C)CC=CC(=O)C[C](F)F + fluorine atom, [F]; 528